## Calculated reaction enthalpies from bond strengths (gas phase, 298.15 K, bond dissociation enthalpies in kcal/mol, ±0.4 kcal/mol)

CC(=N)C=O + water, O → methanol, CO + N=CC=O
Broken: C-C in CC(=N)C=O 90.3, O-H in water, O 118.6
Formed: C-O in methanol, CO 91.8, C-H in N=CC=O 95.6
ΔH = 208.9 - 187.4 = 21.5 kcal/mol

CC(=N)CC#N + hydrogen chloride, Cl → CC(=N)CCl + hydrogen cyanide, C#N
Broken: C-C in CC(=N)CC#N 111.0, Cl-H in hydrogen chloride, Cl 103.0
Formed: C-Cl in CC(=N)CCl 75.3, C-H in hydrogen cyanide, C#N 126.3
ΔH = 214.0 - 201.6 = 12.4 kcal/mol

CC(=N)CC(C)=O + chlorine, ClCl → hydrogen chloride, Cl + CC(=N)CC(=O)CCl
Broken: H-C in CC(=N)CC(C)=O 96.2, Cl-Cl in chlorine, ClCl 57.8
Formed: H-Cl in hydrogen chloride, Cl 103.0, C-Cl in CC(=N)CC(=O)CCl 76.6
ΔH = 154.0 - 179.6 = -25.6 kcal/mol

CC(=N)CCO + bromine, BrBr → N=C(Br)CCO + bromomethane, CBr
Broken: C-C in CC(=N)CCO 89.9, Br-Br in bromine, BrBr 46.0
Formed: C-Br in N=C(Br)CCO 72.0, C-Br in bromomethane, CBr 70.2
ΔH = 135.9 - 142.2 = -6.3 kcal/mol